# Calculated bonds broken and formed (isolated molecules, 298.15 K, bond dissociation enthalpies in kcal/mol, from a machine-learned potential, ±0.5 kcal/mol)

NC(=O)C1C2CC21 + ammonia, N → urea, NC(N)=O + C1C2CC12; broken C-C in NC(=O)C1C2CC21 89.1, N-H in ammonia, N 107.2; formed C-N in urea, NC(N)=O 96.9, C-H in C1C2CC12 100.6; ΔH 196.3 - 197.5 = -1.2 kcal/mol